## Conformers (calculated, gas phase, atoms numbered as in the SMILES, hydrogens last, from a machine-learned potential, ±0.1 kcal/mol)

### CC(=O)N1CCN(F)CC1

{"conformer": "1", "shape": "C1-C2-N4-C5 178°", "delta_e_kcal_per_mol": 0.00}
{"conformer": "2", "shape": "C1-C2-N4-C5 -15°", "delta_e_kcal_per_mol": 0.88}
{"conformer": "3", "shape": "C1-C2-N4-C5 -1°", "delta_e_kcal_per_mol": 5.71}
{"conformer": "4", "shape": "C1-C2-N4-C5 3°", "delta_e_kcal_per_mol": 5.97}

### CS[C@]12[C@@H](C#N)CCN[C@H]1CC[C@@H]2OCc1cccc(/C=N\O)c1

{"conformer": "1", "shape": "C1-S2-C3-C4 -54°; C12-C13-O14-C15 74°; C13-O14-C15-C16 175°; O14-C15-C16-C17 127°; C19-C20-C21-N22 -1°; S2 on C3 equatorial; C13 on C3 axial; C5 on C4 equatorial; C11 on C10 equatorial", "delta_e_kcal_per_mol": 0.00}
{"conformer": "2", "shape": "C1-S2-C3-C4 -55°; C12-C13-O14-C15 75°; C13-O14-C15-C16 177°; O14-C15-C16-C17 -48°; C19-C20-C21-N22 -176°; S2 on C3 equatorial; C13 on C3 axial; C5 on C4 equatorial; C11 on C10 equatorial", "delta_e_kcal_per_mol": 0.49}
{"conformer": "3", "shape": "C1-S2-C3-C4 75°; C12-C13-O14-C15 74°; C13-O14-C15-C16 177°; O14-C15-C16-C17 -47°; C19-C20-C21-N22 -178°; S2 on C3 equatorial; C13 on C3 axial; C5 on C4 equatorial; C11 on C10 equatorial", "delta_e_kcal_per_mol": 1.48}
{"conformer": "4", "shape": "C1-S2-C3-C4 -152°; C12-C13-O14-C15 74°; C13-O14-C15-C16 65°; O14-C15-C16-C17 -121°; C19-C20-C21-N22 -6°; S2 on C3 equatorial; C13 on C3 axial; C5 on C4 equatorial; C11 on C10 equatorial", "delta_e_kcal_per_mol": 1.57}
{"conformer": "5", "shape": "C1-S2-C3-C4 74°; C12-C13-O14-C15 75°; C13-O14-C15-C16 177°; O14-C15-C16-C17 -47°; C19-C20-C21-N22 -4°; S2 on C3 equatorial; C13 on C3 axial; C5 on C4 equatorial; C11 on C10 equatorial", "delta_e_kcal_per_mol": 1.73}